Isomers, calculated (gas phase, 298.15 K)

C7H8FN (±0.8 kJ/mol)

isomer: relative enthalpy (kJ/mol)
N#C[C@H]1C[C@H]1/C=C/CF: 0.0
N#C[C@H]1C[C@@H]1/C=C\CF: 8.6
N#C[C@H]1C[C@H]1/C=C\CF: 7.3
N#C[C@H]1C[C@@H]1/C=C/CF: 2.7

C6H8N2 (±1.5 kJ/mol)

N#CCC#CCCN: 175.1
C=CC/C=N/CC#N: 129.2
C=CC/N=C/CC#N: 122.4
C=CCN/C=C\C#N: 105.0
CC(CC#N)CC#N: 0.0
C=C/C=N/CCC#N: 97.3
N#C/C=N\CC1CC1: 161.1
C#CC[C@H](N)CC#N: 157.2

C8H8FNO2 (±2 kJ/mol)

CC(=O)Cc1cc(O)cnc1F: 48.8
O=C(CO)Nc1cccc(F)c1: 18.8
O=C(O)[C@H](F)Nc1ccccc1: 0.0
O=[N+]([O-])c1cccc(CCF)c1: 298.2
O=[N+]([O-])[C@H](CF)c1ccccc1: 303.9
C#CC[C@H]1C(=O)NC(=O)[C@@H]1CF: 117.5

C7H5F3N4O2 (±3 kJ/mol)

N[C@H](O)c1cnc2nonc2c1C(F)(F)F: 260.2
C=CNC(=O)Oc1ncnc(C(F)(F)F)n1: 0.0

C7H13NO2 (±1.9 kJ/mol)

CN(CO)C(=O)CC1CC1: 84.8
COC(=O)[C@H](N)CC1CC1: 79.0
CON1CC[C@H](C(C)=O)C1: 203.4
C=C[C@H](N)OC/C=C/OC: 211.8
COC(=O)C1CCNCC1: 0.0

C7H5N3OS (±0.9 kJ/mol)

O/N=C/c1cccc2nsnc12: 0.0
O/N=C\c1cccc2nsnc12: 6.3

C18H21NO3 (±1.3 kJ/mol)

C[C@]1(C(=O)O)C[C@H](O)[C@@](C)(Cc2ccc3cnccc3c2)C1: 8.2
C[C@]1(C(=O)O)C[C@@H](O)[C@](C)(Cc2ccc3cnccc3c2)C1: 8.8
C[C@]1(C(=O)O)C[C@H](O)[C@](C)(Cc2ccc3cnccc3c2)C1: 6.4
C[C@]1(C(=O)O)C[C@@H](O)[C@@](C)(Cc2ccc3cnccc3c2)C1: 0.0

C9H14O2S (±0.9 kJ/mol)

C=CO[C@H](/C=C/[S@](C)=O)C(=C)C: 0.0
C=CO[C@H](/C=C\[S@](C)=O)C(=C)C: 13.8
C=CO[C@H](/C=C\[S@@](C)=O)C(=C)C: 13.8
C=CO[C@H](/C=C/[S@@](C)=O)C(=C)C: 0.0